Calculated conformers of O=S(=O)(c1ccccc1)[C@H]1CC[C@@H]2CSCO[C@@H]21 (gas phase, atoms numbered as in the SMILES, hydrogens last, from a machine-learned potential, ±0.1 kcal/mol)

conformer: shape, ΔE (kcal/mol)
- 1: O1-S2-C4-C5 37°; O1-S2-C10-C11 62°; C12 on C13 axial; C10 on C18 equatorial, 0.00
- 2: O1-S2-C4-C5 -168°; O1-S2-C10-C11 -54°; C12 on C13 axial; C10 on C18 equatorial, 0.23
- 3: O1-S2-C4-C5 -157°; O1-S2-C10-C11 179°; C12 on C13 axial; C10 on C18 equatorial, 1.25
- 4: O1-S2-C4-C5 -16°; O1-S2-C10-C11 -62°, 2.31